Computed conformers (gas phase, atoms numbered as in the SMILES, hydrogens last, ±0.4 kJ/mol)

O=[N+]([O-])[C@@H]1C[C@@H]2CN[C@H]2CC[C@H]1[C@@H](O)c1ccc[nH]1

conformer  shape                                                                                                                 energy above the lowest (kJ/mol)
1          O1-N2-C4-C5 -118°; C11-C12-C13-O14 -67°; C12-C13-O14-H34 167°; C12-C13-C15-C16 -95°; hydrogen bond N19-H···O1 2.07 Å  0.00
2          O1-N2-C4-C5 75°; C11-C12-C13-O14 -65°; C12-C13-O14-H34 -165°; C12-C13-C15-C16 85°                                     6.55
3          O1-N2-C4-C5 62°; C11-C12-C13-O14 -67°; C12-C13-O14-H34 168°; C12-C13-C15-C16 -96°; hydrogen bond N19-H···O3 2.07 Å    10.42
4          O1-N2-C4-C5 76°; C11-C12-C13-O14 -64°; C12-C13-O14-H34 -164°; C12-C13-C15-C16 86°                                     17.28
5          O1-N2-C4-C5 75°; C11-C12-C13-O14 -65°; C12-C13-O14-H34 -68°; C12-C13-C15-C16 75°                                      17.49

O=[N+]([O-])[C@@H]1C[C@@H]2N[C@@H](C(F)F)C[C@]21O

conformer  shape                                                                                        energy above the lowest (kJ/mol)
1          O1-N2-C4-C5 134°; N7-C8-C9-F10 -178°; C12-C13-O14-H24 87°; hydrogen bond O14-H···O1 2.20 Å   0.00
2          O1-N2-C4-C5 46°; N7-C8-C9-F10 64°; C12-C13-O14-H24 151°; hydrogen bond O14-H···O1 1.87 Å     4.99
3          O1-N2-C4-C5 -17°; N7-C8-C9-F10 -58°; C12-C13-O14-H24 -78°; hydrogen bond O14-H···N7 2.10 Å   9.33
4          O1-N2-C4-C5 -16°; N7-C8-C9-F10 -177°; C12-C13-O14-H24 -76°; hydrogen bond O14-H···N7 2.10 Å  12.59
5          O1-N2-C4-C5 -135°; N7-C8-C9-F10 56°; C12-C13-O14-H24 152°; hydrogen bond O14-H···O3 1.88 Å   13.85

O=[N+]([O-])[C@@H]1C[C@H]2N[C@@H](C(F)F)C[C@@]21O

conformer  shape                                                                                       energy above the lowest (kJ/mol)
1          O1-N2-C4-C5 153°; N7-C8-C9-F10 -177°; C12-C13-O14-H24 79°; hydrogen bond O14-H···N7 2.10 Å  0.00
2          O1-N2-C4-C5 150°; N7-C8-C9-F10 68°; C12-C13-O14-H24 55°                                     2.98
3          O1-N2-C4-C5 120°; N7-C8-C9-F10 -59°; C12-C13-O14-H24 62°                                    3.38
4          O1-N2-C4-C5 175°; N7-C8-C9-F10 -175°; C12-C13-O14-H24 21°                                   7.31
5          O1-N2-C4-C5 -10°; N7-C8-C9-F10 177°; C12-C13-O14-H24 -75°                                   12.81

O=[N+]([O-])[C@@H]1C[C@@H]2OCC[C@H]2[C@@H]1/C=N/O

conformer  shape                                                         energy above the lowest (kJ/mol)
1          O1-N2-C4-C5 52°; C10-C11-C12-N13 124°; C12-N13-O14-H26 -179°  0.00
2          O1-N2-C4-C5 -146°; C10-C11-C12-N13 5°; C12-N13-O14-H26 178°   2.30

O=[N+]([O-])[C@@H]1C[C@@H]2[C@@H]3C[C@H]([N+](=O)[O-])N[C@H]3S[C@H]2C1

conformer  shape                                 energy above the lowest (kJ/mol)
1          O1-N2-C4-C5 -109°; C8-C9-N10-O11 63°  0.00
2          O1-N2-C4-C5 69°; C8-C9-N10-O11 108°   13.24

O=[N+]([O-])[C@@H]1C[C@@H]2[C@H]3C[C@@H]([N+](=O)[O-])N[C@H]3S[C@@H]2C1

conformer  shape                                   energy above the lowest (kJ/mol)
1          O1-N2-C4-C5 173°; C8-C9-N10-O11 151°    0.00
2          O1-N2-C4-C5 50°; C8-C9-N10-O11 129°     8.90
3          O1-N2-C4-C5 51°; C8-C9-N10-O11 22°      17.60
4          O1-N2-C4-C5 173°; C8-C9-N10-O11 -148°   20.36
5          O1-N2-C4-C5 -128°; C8-C9-N10-O11 -132°  26.43